**Conformers of C#Cc1cc(C(=O)O)cc(C(C)(C)C)n1, computed (gas phase, atoms numbered as in the SMILES, hydrogens last, ±0.4 kJ/mol)**

conformer	shape	ΔE (kJ/mol)
1	C4-C5-C6-O7 180°; C5-C6-O8-H18 180°; C9-C10-C11-C12 -120°	0.0
2	C4-C5-C6-O7 0°; C5-C6-O8-H18 -180°; C9-C10-C11-C12 -60°	4.0
3	C4-C5-C6-O7 -158°; C5-C6-O8-H18 6°; C9-C10-C11-C12 1°	24.8
4	C4-C5-C6-O7 -159°; C5-C6-O8-H18 6°; C9-C10-C11-C12 -179°	28.2